Bonds broken and formed (computed, gas phase, 298.15 K, bond dissociation enthalpies in kcal/mol, from a machine-learned potential, ±0.6 kcal/mol):

CCc1ccc(Cl)cc1 + S → CCc1ccc(Cl)c(S)c1 + [H][H]; broken C-H in CCc1ccc(Cl)cc1 114.3, S-H in S 90.9; formed C-S in CCc1ccc(Cl)c(S)c1 89.4, H-H in [H][H] 104.1; ΔH 205.2 - 193.5 = 11.7 kcal/mol

COc1ccc(C=C(C)P(C)C)cc1 + Cl → COc1ccc(C=C(C)P(C)CCl)cc1 + [H][H]; broken C-H in COc1ccc(C=C(C)P(C)C)cc1 96.9, Cl-H in Cl 103.0; formed C-Cl in COc1ccc(C=C(C)P(C)CCl)cc1 79.5, H-H in [H][H] 104.1; ΔH 199.9 - 183.6 = 16.3 kcal/mol

CC(C)(C)C(=O)C(=O)c1ccc(F)cc1 + ClCl → CC(C)(C)C(=O)C(=O)Cl + Fc1ccc(Cl)cc1; broken C-C in CC(C)(C)C(=O)C(=O)c1ccc(F)cc1 96.1, Cl-Cl in ClCl 57.8; formed C-Cl in CC(C)(C)C(=O)C(=O)Cl 78.3, C-Cl in Fc1ccc(Cl)cc1 97.0; ΔH 153.9 - 175.3 = -21.4 kcal/mol

CCOc1ccon1 + [H][H] → CCO + c1cnoc1; broken O-C in CCOc1ccon1 108.5, H-H in [H][H] 104.1; formed O-H in CCO 104.8, C-H in c1cnoc1 117.2; ΔH 212.6 - 222.0 = -9.4 kcal/mol

CS(=O)(=O)COC(=O)NCC(N)=O + O → CS(=O)(=O)COO + NC(=O)CNC=O; broken O-C in CS(=O)(=O)COC(=O)NCC(N)=O 102.0, O-H in O 118.6; formed O-O in CS(=O)(=O)COO 47.3, C-H in NC(=O)CNC=O 95.2; ΔH 220.6 - 142.5 = 78.1 kcal/mol